# Heart of single atoms of Al and O, Al10O10, computed

Start (Å):
Al (0.03, 1.98, 0.06); O (0.86, 3.57, 0.06); Al (2.37, 4.47, -0.01); Al (4.26, 4.32, 0.02); O (5.56, 3.16, 0.01); O (6.07, 1.37, -0.14); O (5.43, -0.27, -0.04); Al (4.33, -1.80, 0.03); O (3.00, -3.04, -0.01); Al (1.67, -4.27, 0.04); Al (0.38, -5.66, 0.03); O (-1.70, -4.29, -0.04); Al (-3.00, -3.04, -0.01); Al (-4.42, -1.84, 0.15); O (-5.49, -0.17, -0.03); Al (-5.92, 1.38, 0.15); O (-5.62, 3.15, -0.04); O (-4.29, 4.38, -0.04); Al (-2.36, 4.40, 0.00); O (-0.82, 3.49, -0.03)

Relaxed: Al8O9 and Al2O
Energy released: 1030 kcal/mol, ±2%

Heated to 2200 K, 1.5 ps at each temperature: Al10O10